Calculated positions (Å) and forces (eV/Å, ±0.009), one bond to hydrogen stretched or pressed. Atoms in the order of the SMILES, hydrogens last

molecule	bond	relaxed length (Å)	length (Å)	force on H, away from its neighbour (eV/Å)	energy above the relaxed shape (eV)
COc1ccc([C@@H]2N[C@@H]2F)cc1	C1–H13	1.084	0.954	6.537	0.374
C#C/C=N/OC(=O)CP(C)C	C11–H19	1.088	0.959	6.421	0.369
CS(=O)(=O)/C=C/C=C\Cc1ccccc1	C1–H18	1.089	1.415	-4.634	1.020
C=CCc1cc(CCO)no1	C8–H21	1.088	1.001	3.690	0.146
NC/C=C(\O)CCl	C2–H10	1.092	1.201	-2.536	0.154
CC(=O)NCC(=O)/N=C\F	N4–H14	1.006	0.886	8.160	0.429

## COc1ccc([C@@H]2N[C@@H]2F)cc1

atom x y z Fx Fy Fz
C1 -3.330 -0.782 1.935 5.654 2.587 -0.616
O2 -2.836 -1.248 0.695 0.108 0.038 -0.057
C3 -1.602 -0.813 0.323 -0.042 -0.035 0.005
C4 -0.810 0.047 1.079 0.017 0.022 0.008
C5 0.445 0.425 0.605 -0.007 0.002 0.022
C6 0.922 -0.044 -0.610 -0.016 -0.017 -0.023
C7 2.248 0.352 -1.144 0.038 0.011 -0.010
N8 3.191 1.016 -0.210 -0.031 0.013 -0.017
C9 2.659 1.763 -1.303 0.004 -0.029 0.015
F10 1.801 2.753 -0.953 -0.001 0.007 -0.001
C11 0.116 -0.906 -1.357 0.019 0.004 0.002
C12 -1.132 -1.291 -0.900 0.000 -0.011 -0.024
H13 -4.193 -1.176 2.039 -5.911 -2.705 0.691
H14 -2.685 -1.095 2.759 0.070 0.069 -0.016
H15 -3.422 0.306 1.940 0.092 0.034 0.008
H16 -1.149 0.429 2.029 -0.001 -0.010 -0.011
H17 1.064 1.087 1.193 0.005 0.007 0.007
H18 2.671 -0.336 -1.867 -0.010 0.006 0.002
H19 4.151 0.742 -0.369 0.019 -0.002 -0.004
H20 3.294 2.075 -2.120 -0.008 -0.001 0.006
H21 0.473 -1.286 -2.307 -0.003 -0.003 0.005
H22 -1.757 -1.963 -1.471 0.003 0.013 0.008

## C#C/C=N/OC(=O)CP(C)C

atom x y z Fx Fy Fz
C1 -2.361 -0.073 4.762 0.003 0.000 -0.004
C2 -1.940 -0.432 3.690 -0.010 0.002 0.009
C3 -1.514 -0.902 2.417 0.000 0.008 0.027
N4 -0.404 -0.479 1.937 0.013 0.001 -0.025
O5 -0.224 -1.069 0.674 -0.005 0.006 0.019
C6 0.998 -0.749 0.114 -0.025 -0.020 -0.051
O7 1.852 -0.128 0.670 0.033 0.027 0.035
C8 1.026 -1.251 -1.291 -0.009 -0.021 0.010
P9 0.604 0.064 -2.546 0.058 0.054 -0.003
C10 1.930 1.282 -2.206 0.013 0.002 -0.004
C11 -0.798 0.905 -1.710 4.696 3.909 -0.548
H12 -2.712 0.257 5.708 0.004 -0.002 -0.003
H13 -2.134 -1.609 1.876 -0.013 -0.013 -0.012
H14 2.033 -1.594 -1.522 -0.001 0.002 -0.002
H15 0.326 -2.075 -1.421 0.007 0.009 0.000
H16 2.013 1.528 -1.148 -0.006 -0.007 -0.012
H17 2.885 0.891 -2.556 0.001 0.003 0.001
H18 1.709 2.187 -2.772 0.002 -0.008 0.000
H19 -1.538 0.302 -1.623 -4.941 -4.060 0.573
H20 -1.114 1.737 -2.340 0.099 0.046 0.010
H21 -0.535 1.293 -0.726 0.081 0.065 -0.019

## CS(=O)(=O)/C=C/C=C\Cc1ccccc1

atom x y z Fx Fy Fz
C1 0.846 -5.138 -0.989 1.470 -1.930 -2.987
S2 1.685 -3.584 -0.975 0.231 -0.195 -0.292
O3 3.078 -3.848 -0.760 -0.042 0.052 0.040
O4 1.255 -2.844 -2.124 -0.027 0.056 0.010
C5 1.067 -2.794 0.458 -0.034 -0.079 0.040
C6 0.290 -1.708 0.347 -0.015 0.005 0.006
C7 -0.191 -0.958 1.490 0.004 0.015 -0.002
C8 -0.982 0.126 1.425 0.009 -0.004 0.005
C9 -1.519 0.781 0.189 -0.022 -0.013 0.001
C10 -0.974 2.182 0.040 0.009 0.017 -0.006
C11 0.367 2.377 -0.292 -0.032 0.021 0.011
C12 0.883 3.660 -0.422 0.020 0.009 0.010
C13 0.066 4.768 -0.214 -0.028 -0.047 0.007
C14 -1.269 4.583 0.123 0.026 -0.030 -0.011
C15 -1.785 3.295 0.248 -0.003 0.022 -0.004
H16 -0.218 -4.968 -1.120 0.019 -0.126 -0.210
H17 1.056 -5.665 -0.062 0.108 -0.161 -0.166
H18 1.377 -5.855 -2.087 -1.718 2.372 3.591
H19 1.404 -3.205 1.401 0.005 0.013 -0.011
H20 0.037 -1.380 -0.653 -0.007 -0.007 -0.014
H21 0.128 -1.305 2.465 -0.002 -0.005 0.000
H22 -1.251 0.610 2.358 -0.002 -0.007 -0.008
H23 -2.608 0.829 0.259 0.025 -0.001 0.000
H24 -1.282 0.198 -0.699 -0.006 0.001 0.001
H25 1.008 1.519 -0.448 0.013 -0.016 -0.007
H26 1.923 3.796 -0.684 -0.011 0.002 -0.002
H27 0.467 5.765 -0.314 0.012 0.023 -0.004
H28 -1.912 5.436 0.284 -0.011 0.014 0.005
H29 -2.828 3.155 0.503 0.006 -0.003 -0.001

## C=CCc1cc(CCO)no1

atom x y z Fx Fy Fz
C1 -2.921 2.323 1.889 -0.004 -0.019 0.014
C2 -2.750 1.290 1.067 0.019 0.010 0.039
C3 -2.094 0.004 1.469 -0.024 -0.005 -0.007
C4 -0.867 -0.267 0.669 -0.007 -0.035 0.018
C5 -0.067 0.505 -0.104 0.023 0.023 -0.025
C6 0.945 -0.389 -0.557 -0.024 0.015 0.009
C7 2.104 -0.097 -1.454 -0.030 0.005 0.035
C8 3.085 -1.254 -1.576 -2.616 -0.940 2.106
O9 2.508 -2.397 -2.172 -0.076 -0.068 0.017
N10 0.750 -1.596 -0.090 -0.015 0.014 0.019
O11 -0.403 -1.529 0.692 0.016 -0.008 -0.016
H12 -2.586 2.284 2.917 0.002 -0.002 -0.012
H13 -3.408 3.228 1.558 0.000 0.016 -0.008
H14 -3.090 1.358 0.041 -0.015 -0.005 -0.026
H15 -2.781 -0.833 1.325 0.013 0.012 0.003
H16 -1.839 0.029 2.530 0.004 -0.002 -0.005
H17 -0.172 1.554 -0.313 -0.001 0.000 0.001
H18 2.628 0.782 -1.071 -0.002 -0.001 -0.007
H19 1.726 0.162 -2.445 -0.001 -0.006 0.007
H20 3.495 -1.493 -0.591 -0.055 -0.010 0.053
H21 3.843 -0.980 -2.169 2.790 1.012 -2.193
H22 1.832 -2.709 -1.562 0.004 -0.009 -0.023

## NC/C=C(\O)CCl

atom x y z Fx Fy Fz
N1 0.778 0.356 -1.907 -0.107 -0.066 -0.047
C2 0.496 -0.933 -1.251 -1.792 -0.853 -0.998
C3 0.191 -0.744 0.207 -0.031 -0.053 -0.113
C4 -0.473 0.313 0.685 -0.019 0.052 0.030
O5 -0.916 1.352 -0.067 0.017 -0.022 -0.016
C6 -0.846 0.560 2.115 0.013 0.012 -0.007
Cl7 -0.456 -0.774 3.217 0.002 0.002 0.002
H8 0.849 0.239 -2.908 -0.007 -0.001 0.007
H9 1.665 0.719 -1.583 0.030 -0.014 0.030
H10 -0.452 -1.410 -1.814 2.012 1.003 1.173
H11 1.319 -1.643 -1.361 -0.093 -0.038 -0.055
H12 0.487 -1.515 0.900 0.000 -0.010 -0.012
H13 -0.482 1.256 -0.943 -0.016 0.001 0.016
H14 -0.330 1.445 2.481 -0.003 -0.002 -0.005
H15 -1.916 0.736 2.179 -0.005 -0.011 -0.004

## CC(=O)NCC(=O)/N=C\F

atom x y z Fx Fy Fz
C1 0.187 -1.880 2.595 -0.009 -0.008 -0.017
C2 0.010 -0.548 1.913 -0.039 0.114 0.032
O3 -0.308 0.463 2.514 0.007 -0.035 0.009
N4 0.239 -0.535 0.576 -2.021 6.606 3.955
C5 0.113 0.681 -0.173 -0.063 0.092 0.043
C6 0.431 0.408 -1.619 0.009 0.016 0.021
O7 0.738 -0.673 -2.048 -0.001 -0.033 0.006
N8 0.434 1.565 -2.425 0.033 0.010 0.019
C9 -0.571 1.907 -3.076 -0.027 0.026 -0.034
F10 -1.731 1.242 -3.057 -0.007 -0.002 0.001
H11 -0.687 -2.072 3.212 0.004 0.004 -0.008
H12 1.052 -1.819 3.252 0.012 0.005 0.009
H13 0.328 -2.700 1.895 0.002 0.004 -0.006
H14 0.464 -1.265 0.128 2.072 -6.782 -4.039
H15 -0.900 1.090 -0.108 0.040 -0.003 0.002
H16 0.782 1.458 0.201 -0.009 -0.003 -0.004
H17 -0.613 2.775 -3.718 -0.003 -0.013 0.009